Reaction energies, calculated (gas phase, 298.15 K, ±2 kJ/mol)

reaction: type | reaction enthalpy (kJ/mol) | Gibbs energy of reaction (kJ/mol) | log10 K
C=CC1CCCC1Br + [H][H] → CCC1CCCC1Br: hydrogenation of the C=C bond | -128.6 | -91.5 | 16.0
C=CC1CCCC1Br + Cl → CC(Cl)C1CCCC1Br: addition of hydrogen chloride to the C=C bond | -76.7 | -30.3 | 5.3
C=CC1CCCC1C#N + [H][H] → CCC1CCCC1C#N: hydrogenation of the C=C bond | -128.0 | -92.2 | 16.2
C=CC1CCCC1C#N + Cl → CC(Cl)C1CCCC1C#N: addition of hydrogen chloride to the C=C bond | -77.0 | -28.4 | 5.0
C=CC1CCCC1C=C + Cl → C=CC1CCCC1CCCl: addition of hydrogen chloride to the C=C bond | -63.6 | -19.3 | 3.4
C=CC1CCCC1C=C + Br → C=CC1CCCC1C(C)Br: addition of hydrogen bromide to the C=C bond | -79.1 | -31.4 | 5.5
C=CC1CCCC1CN + ClCl → C=CC1(Cl)CCCC1CN + Cl: chlorination of a saturated carbon | -134.0 | -128.1 | 22.4
C=CC1CCCC1CN + [H][H] → CCC1CCCC1CN: hydrogenation of the C=C bond | -122.1 | -85.4 | 15.0